# Isomers (computed, isolated molecules, 298.15 K)

## C9H6N2S (±2 kJ/mol)

{"isomer": "N#Cc1ccc2c(S)c[nH]c2c1", "relative_enthalpy_kj_per_mol": 1.0}
{"isomer": "N#Cc1c[nH]c2cc(S)ccc12", "relative_enthalpy_kj_per_mol": 0.0}

## C10H14FN3O (±3 kJ/mol)

{"isomer": "NC[C@H](N)C(=O)NCc1ccc(F)cc1", "relative_enthalpy_kj_per_mol": 19.3}
{"isomer": "Nc1ccc(CNC(=O)[C@H](N)CF)cc1", "relative_enthalpy_kj_per_mol": 11.5}
{"isomer": "Cc1nc(F)c(C(N)=O)nc1C(C)(C)C", "relative_enthalpy_kj_per_mol": 0.0}

## C8H11NO2 (±0.9 kJ/mol)

{"isomer": "CC(=O)/C=C\\C=C/NC(C)=O", "relative_enthalpy_kj_per_mol": 13.6}
{"isomer": "CC(=O)/C=C\\C=C\\NC(C)=O", "relative_enthalpy_kj_per_mol": 2.6}
{"isomer": "CC(=O)/C=C/C=C\\NC(C)=O", "relative_enthalpy_kj_per_mol": 2.1}
{"isomer": "CC(=O)/C=C/C=C/NC(C)=O", "relative_enthalpy_kj_per_mol": 0.0}

## C11H19BN4O6 (±4 kJ/mol)

{"isomer": "C=C[C@](O)(B(O)OCC)n1ncc(NC(=O)COCOC)n1", "relative_enthalpy_kj_per_mol": 375.1}
{"isomer": "CC(=O)Nc1nc([C@](CC=O)(COCN)COB(O)O)c[nH]1", "relative_enthalpy_kj_per_mol": 0.0}

## C8H11NO3 (±2 kJ/mol)

{"isomer": "C#CC/C(=N\\CC(=O)OC)OC", "relative_enthalpy_kj_per_mol": 256.2}
{"isomer": "C[C@H](C[C@@H]1CO1)OC(=O)CC#N", "relative_enthalpy_kj_per_mol": 145.5}
{"isomer": "C[C@H](CC#N)OC(=O)C[C@@H]1CO1", "relative_enthalpy_kj_per_mol": 139.4}
{"isomer": "CC(=O)NC=C=CCOC(C)=O", "relative_enthalpy_kj_per_mol": 125.7}
{"isomer": "CC(=O)NC/C=C/C(=O)CC=O", "relative_enthalpy_kj_per_mol": 86.0}
{"isomer": "C=CC[C@H]1C(=O)NC(=O)[C@@H]1OC", "relative_enthalpy_kj_per_mol": 55.0}
{"isomer": "C=C(C)/C(O)=C/C(=O)CC(N)=O", "relative_enthalpy_kj_per_mol": 14.0}
{"isomer": "C=CC[C@H]1C(=O)NC(=O)[C@@H]1CO", "relative_enthalpy_kj_per_mol": 0.0}

## C6H13NO2S (±0.8 kJ/mol)

{"isomer": "CC(=O)C[C@H](N)C[S@@](C)=O", "relative_enthalpy_kj_per_mol": 2.7}
{"isomer": "CC(=O)C[C@H](N)C[S@](C)=O", "relative_enthalpy_kj_per_mol": 0.0}